**Computed bonds broken and formed (isolated molecules, 298.15 K, bond dissociation enthalpies in kJ/mol, ±2 kJ/mol)**

COc1cccc(C(=O)NCBr)c1 + Cl → COc1cccc(C(=O)NCCl)c1 + Br: ΔH 9 kJ/mol
  broken: C-Br in COc1cccc(C(=O)NCBr)c1 267, Cl-H in Cl 431
  formed: C-Cl in COc1cccc(C(=O)NCCl)c1 324, Br-H in Br 365

BrC1CCCC1C1CC1 + S → SC1CCC(Br)C1C1CC1 + [H][H]: ΔH 48 kJ/mol
  broken: C-H in BrC1CCCC1C1CC1 408, S-H in S 380
  formed: C-S in SC1CCC(Br)C1C1CC1 305, H-H in [H][H] 435

CC(CN(C)C)C(N)=O + C → CC(=O)C(C)CN(C)C + N: ΔH 58 kJ/mol
  broken: C-N in CC(CN(C)C)C(N)=O 424, C-H in C 438
  formed: C-C in CC(=O)C(C)CN(C)C 355, N-H in N 449

C#Cc1ccc2c(SC)c[nH]c2c1 + Cl → C#Cc1ccc2c(SC)c(Cl)[nH]c2c1 + [H][H]: ΔH 70 kJ/mol
  broken: C-H in C#Cc1ccc2c(SC)c[nH]c2c1 490, Cl-H in Cl 431
  formed: C-Cl in C#Cc1ccc2c(SC)c(Cl)[nH]c2c1 416, H-H in [H][H] 435